# Computed electron affinities of radicals (isolated molecules, 298.15 K, from a machine-learned potential, ±0.02 eV)

radical: anion | electron affinity (eV)
COC1CN([O])CCO1: COC1CN([O-])CCO1 | 0.775
[NH]C(=S)CC1CO1: [NH-]C(=S)CC1CO1 | 3.018